Heats of reaction, calculated (isolated molecules, 298.15 K, from a machine-learned potential, ±3 kJ/mol)

reaction                                                                                                 type                                              heat of reaction (kJ/mol)
Cc1ccncc1 + ClCl (chlorine) → ClCc1ccncc1 + Cl (hydrogen chloride)                                       chlorination of a saturated carbon                -109
Cc1ccncc1 + O[N+](=O)[O-] (nitric acid) → Cc1ccncc1[N+](=O)[O-] + O (water)                              nitration of the aromatic ring with nitric acid   -113
CC(=O)NCCCCC1CC1 + [H][H] (hydrogen) → CC(=O)NCCCCC(C)C                                                  opening of the three-membered ring with hydrogen  -150
CC(=O)NCCCCC1CC1 + [H][H] (hydrogen) → CCCCCCCNC(C)=O                                                    opening of the three-membered ring with hydrogen  -146
OC(CC1CC1)C(O)C1CC1 → O=C(CC1CC1)C(O)C1CC1 + [H][H] (hydrogen)                                           loss of hydrogen from the alcohol                 65
OC(CC1CC1)C(O)C1CC1 + [H][H] (hydrogen) → CCCC(O)C(O)CC1CC1                                              opening of the three-membered ring with hydrogen  -147
Nc1c[nH]c(Cc2ccccc2)n1 + O[N+](=O)[O-] (nitric acid) → Nc1c[nH]c(Cc2ccc([N+](=O)[O-])cc2)n1 + O (water)  nitration of the aromatic ring with nitric acid   -126
Nc1c[nH]c(Cc2ccccc2)n1 + ClCl (chlorine) → Nc1c[nH]c(Cc2ccc(Cl)cc2)n1 + Cl (hydrogen chloride)           chlorination of the aromatic ring                 -122